# Conformers, computed (isolated molecules, atoms numbered as in the SMILES, hydrogens last, ±0.4 kJ/mol)

## Clc1ccc2ccccc2c1/N=C/n1cnnn1

conformer,shape,energy above the lowest (kJ/mol)
1,C10-C11-N12-C13 122°; N12-C13-N14-C15 -4°,0.0
2,C10-C11-N12-C13 124°; N12-C13-N14-C15 -178°,18.1

## Clc1ccc2ccccc2c1/N=C\n1cnnn1

conformer,shape,energy above the lowest (kJ/mol)
1,C10-C11-N12-C13 103°; N12-C13-N14-C15 -4°,0.0
2,C10-C11-N12-C13 -100°; N12-C13-N14-C15 4°,0.1
3,C10-C11-N12-C13 116°; N12-C13-N14-C15 165°,13.6

## COCNC(=O)CCl

conformer,shape,energy above the lowest (kJ/mol)
1,C1-O2-C3-N4 -70°; O2-C3-N4-C5 102°; C3-N4-C5-O6 4°; N4-C5-C7-Cl8 4°,0.0
2,C1-O2-C3-N4 178°; O2-C3-N4-C5 -92°; C3-N4-C5-O6 -8°; N4-C5-C7-Cl8 -5°,7.6
3,C1-O2-C3-N4 -67°; O2-C3-N4-C5 -70°; C3-N4-C5-O6 170°; N4-C5-C7-Cl8 -74°,17.4

## CC(C)(C)CC(=O)O/N=C\B(O)O

conformer,shape,energy above the lowest (kJ/mol)
1,C1-C2-C5-C6 -57°; C2-C5-C6-O7 -80°; C5-C6-O8-N9 3°; C6-O8-N9-C10 -179°; N9-C10-B11-O12 -1°,0.0
2,C1-C2-C5-C6 57°; C2-C5-C6-O7 80°; C5-C6-O8-N9 178°; C6-O8-N9-C10 -175°; N9-C10-B11-O12 2°,1.8
3,C1-C2-C5-C6 57°; C2-C5-C6-O7 80°; C5-C6-O8-N9 179°; C6-O8-N9-C10 -175°; N9-C10-B11-O12 3°,14.0

## Fc1nccc(/C=C/[C@H]2ON[C@H]3CC[C@H]23)n1

conformer,shape,energy above the lowest (kJ/mol)
1,C5-C6-C7-C8 179°; C7-C8-C9-O10 118°,0.0
2,C5-C6-C7-C8 -178°; C7-C8-C9-O10 -10°,0.3
3,C5-C6-C7-C8 11°; C7-C8-C9-O10 128°,4.6
4,C5-C6-C7-C8 178°; C7-C8-C9-O10 -136°,7.2
5,C5-C6-C7-C8 1°; C7-C8-C9-O10 -133°,7.8

## Fc1nccc(/C=C/[C@H]2ON[C@@H]3CC[C@H]32)n1

conformer,shape,energy above the lowest (kJ/mol)
1,C5-C6-C7-C8 -174°; C7-C8-C9-O10 -6°,0.0
2,C5-C6-C7-C8 -175°; C7-C8-C9-O10 -3°,3.6
3,C5-C6-C7-C8 177°; C7-C8-C9-O10 119°,7.8
4,C5-C6-C7-C8 -13°; C7-C8-C9-O10 -10°,9.0
5,C5-C6-C7-C8 -17°; C7-C8-C9-O10 -12°,9.0